Fish of single atoms of C, C15, calculated:

Start (Å):
C 4.35 -0.00 -0.14
C 2.99 0.74 0.01
C 1.51 1.26 0.01
C 0.25 2.01 -0.16
C -0.90 1.38 -0.09
C -2.03 0.33 -0.01
C -3.31 -0.66 -0.03
C -4.33 -1.56 -0.15
C -4.30 0.01 -0.02
C -4.42 1.48 0.01
C -3.12 0.67 -0.06
C -1.04 -1.29 0.02
C 0.20 -2.05 -0.08
C 1.58 -1.40 -0.04
C 3.04 -0.66 -0.02

Relaxed: C15
Energy released: 537 kcal/mol, ±2%

Heart of single atoms of Ca and F, Ca13F6:

Start (Å):
F (1.16, 4.68, 0.01); F (3.18, 5.85, 0.03); Ca (5.53, 5.80, 0.03); Ca (7.45, 4.13, 0.00); F (8.09, 1.84, 0.01); Ca (7.33, -0.37, 0.12); F (5.73, -2.36, 0.04); F (3.98, -4.01, 0.02); Ca (2.18, -5.66, -0.06); Ca (0.56, -7.61, -0.05); Ca (-2.14, -5.65, 0.07); Ca (-3.90, -4.04, -0.03); Ca (-5.72, -2.21, 0.01); Ca (-7.34, -0.45, -0.08); Ca (-8.08, 1.83, 0.03); Ca (-7.59, 4.25, 0.05); Ca (-5.64, 5.76, 0.01); Ca (-3.20, 5.84, 0.02); F (-0.97, 4.80, -0.00)

Relaxed: Ca10F3, Ca2F2 and CaF
Energy released: 752 kcal/mol, ±2%

Heated to 2200 K, 1.5 ps at each temperature: Ca5F2, Ca3F3, Ca3F and 2 Ca

Spider of single atoms of C, H, N and O, C8H14N8O8:

Start (Å):
H (0.73, 0.94, 0.07); H (-0.37, 1.12, -0.02); H (-1.03, 0.42, -0.01); H (-1.06, -0.47, 0.10); H (-0.30, -1.20, 0.05); H (0.71, -1.04, -0.05); C (2.14, 0.92, 0.71); C (3.18, 1.41, 0.94); C (3.91, 1.58, 0.11); C (4.65, 1.88, -0.84); N (0.83, 2.23, 0.59); N (1.30, 3.14, 1.01); N (1.59, 3.93, 0.20); N (1.90, 4.60, -0.83); O (-0.95, 2.24, 0.57); O (-1.40, 3.21, 1.02); O (-1.63, 3.86, 0.11); O (-1.91, 4.67, -0.88); H (-2.20, 0.85, 0.58); H (-3.29, 1.31, 1.04); H (-3.89, 1.60, 0.09); H (-4.65, 1.88, -0.79); C (-2.15, -0.93, 0.61); C (-3.22, -1.38, 1.00); C (-3.93, -1.69, 0.13); C (-4.58, -2.00, -0.81); N (-0.81, -2.24, 0.65); N (-1.33, -3.19, 0.92); N (-1.54, -3.87, -0.01); N (-1.83, -4.57, -0.87); O (0.91, -2.26, 0.61); O (1.34, -3.27, 1.01); O (1.77, -3.85, 0.05); O (2.00, -4.77, -0.83); H (2.15, -0.91, 0.53); H (3.22, -1.26, 0.92); H (3.89, -1.58, 0.06); H (4.59, -1.87, -0.69)

Relaxed: 2 C4HN4, 6 H2 and 4 O2 (oxygen)
Energy released: 5479 kJ/mol, ±2%

Heated to 2200 K, 1.5 ps at each temperature: C4HO, C3H, CO2 (carbon dioxide), 6 H2 (hydrogen), 4 N2 and 3 other small pieces

Stick-man of single atoms of Br and K, K9Br9:

Start (Å):
K 1.42 2.69 0.01
K -1.45 2.67 -0.01
K -2.95 -0.00 0.01
K -1.55 -2.60 0.01
K 1.51 -2.54 -0.11
Br 0.08 -5.96 -0.00
Br 0.06 -8.84 0.01
Br 0.00 -11.82 -0.04
K -6.94 -5.73 -0.01
K -3.95 -5.84 -0.02
K 4.35 -3.44 0.01
K 7.01 -1.84 -0.04
Br -4.93 -19.77 0.04
Br -3.61 -17.51 0.02
Br -2.28 -15.28 -0.06
Br 2.23 -15.24 -0.00
Br 3.50 -17.55 0.01
Br 4.94 -19.74 -0.04

Relaxed: K9Br9
Energy released: 2951 kJ/mol, ±2%

Relaxed positions (Å):
K 0.30 -3.89 -0.76
K -5.30 -3.39 1.23
K -7.99 -4.51 -1.73
K -3.66 -6.22 -1.38
K -0.65 -7.04 1.19
Br -2.37 -4.31 0.89
Br 2.13 -5.47 1.13
Br 0.92 -9.91 1.08
K -1.79 -11.57 1.15
K -0.59 -9.61 -1.93
K 2.33 -12.35 -0.50
K 3.56 -8.17 0.75
Br -3.05 -8.96 0.10
Br -0.58 -12.74 -1.45
Br -0.58 -6.51 -2.18
Br 4.35 -10.14 -1.59
Br 5.04 -11.24 0.82
Br 5.41 -12.32 2.95

Stick-man of single atoms of C, H and S, C12H4S3:

Start (Å):
C 1.35 0.08 -0.02
C 0.63 1.19 -0.05
C -0.71 1.12 0.10
C -1.27 -0.01 0.05
C -0.68 -1.07 0.01
C 0.71 -1.19 0.04
S 0.09 -2.71 0.03
S 0.05 -4.05 0.06
S 0.04 -5.28 -0.06
H -3.05 -1.67 0.01
H -1.71 -2.09 0.01
H 1.97 -1.63 -0.02
H 3.02 -0.84 -0.04
C -2.36 -9.00 -0.03
C -1.58 -7.94 -0.08
C -0.99 -6.78 -0.01
C 0.91 -6.92 0.03
C 1.58 -7.81 -0.04
C 2.26 -8.83 0.05

Relaxed: C6S2, C6S and 2 H2
Energy released: 1301 kcal/mol, ±2%

Table of single atoms of H and N, H17N5:

Start (Å):
N -2.01 -1.29 -0.03
H -1.08 -1.19 0.17
H -0.10 -1.43 -0.02
H 0.83 -1.40 -0.10
N 1.82 -1.45 -0.05
H 2.18 -0.48 -0.02
N 2.06 0.36 0.06
H 1.96 1.40 0.04
H 1.05 1.25 -0.03
H 0.14 1.40 -0.02
H -0.77 1.33 0.09
H -1.81 1.34 -0.04
N -1.92 0.52 0.04
H -2.00 -0.32 0.07
H -1.95 -1.36 -1.03
H -2.04 -1.32 -2.09
H -1.95 1.27 -0.94
H -2.02 1.26 -1.85
H 1.92 -1.32 -0.98
H 1.93 -1.38 -2.00
H 1.88 1.23 -1.01
N 2.04 1.35 -1.93

Relaxed: 2 H3N, 2 H2N, 3 H2 and HN
Energy released: 875 kcal/mol, ±2%

Relaxed positions (Å):
N -2.41 -1.80 1.13
H -1.45 -1.90 1.42
H -0.81 -2.31 -1.98
H 1.69 -3.14 0.05
N 1.95 -2.22 -0.31
H 2.33 -0.05 0.32
N 2.42 0.96 0.42
H 3.30 1.13 0.89
H 1.69 1.25 1.05
H -0.31 0.42 -1.08
H -0.67 -0.01 -0.59
H -2.37 2.30 0.03
N -2.71 1.67 0.77
H -2.66 -0.84 1.29
H -2.42 -1.93 0.13
H -1.01 -3.01 -2.10
H -1.36 2.37 -2.56
H -2.10 2.44 -2.63
H 1.96 -2.35 -1.32
H 1.97 2.65 -2.88
H 1.82 1.89 -1.46
N 1.27 2.23 -2.26